**Conformers, calculated (gas phase, atoms numbered as in the SMILES, hydrogens last, from a machine-learned potential, ±0.4 kJ/mol)**

C=C[C@@H](CF)OC/C=C\[C@@H]1CO1

{"conformer": "1", "shape": "C1-C2-C3-C4 116°; C2-C3-C4-F5 -175°; C2-C3-O6-C7 70°; C3-O6-C7-C8 172°; O6-C7-C8-C9 -16°", "relative_energy_kj_per_mol": 0.0}
{"conformer": "2", "shape": "C1-C2-C3-C4 120°; C2-C3-C4-F5 -171°; C2-C3-O6-C7 77°; C3-O6-C7-C8 -178°; O6-C7-C8-C9 123°", "relative_energy_kj_per_mol": 4.1}
{"conformer": "3", "shape": "C1-C2-C3-C4 -109°; C2-C3-C4-F5 -58°; C2-C3-O6-C7 83°; C3-O6-C7-C8 -172°; O6-C7-C8-C9 -130°", "relative_energy_kj_per_mol": 5.4}
{"conformer": "4", "shape": "C1-C2-C3-C4 -122°; C2-C3-C4-F5 -172°; C2-C3-O6-C7 145°; C3-O6-C7-C8 -180°; O6-C7-C8-C9 109°", "relative_energy_kj_per_mol": 6.0}

C=C[C@@H](CF)OC/C=C\[C@H]1CO1

{"conformer": "1", "shape": "C1-C2-C3-C4 -119°; C2-C3-C4-F5 -169°; C2-C3-O6-C7 152°; C3-O6-C7-C8 -68°; O6-C7-C8-C9 116°", "relative_energy_kj_per_mol": 0.0}
{"conformer": "2", "shape": "C1-C2-C3-C4 117°; C2-C3-C4-F5 53°; C2-C3-O6-C7 63°; C3-O6-C7-C8 67°; O6-C7-C8-C9 -124°", "relative_energy_kj_per_mol": 1.0}
{"conformer": "3", "shape": "C1-C2-C3-C4 105°; C2-C3-C4-F5 -176°; C2-C3-O6-C7 152°; C3-O6-C7-C8 -69°; O6-C7-C8-C9 113°", "relative_energy_kj_per_mol": 2.3}
{"conformer": "4", "shape": "C1-C2-C3-C4 11°; C2-C3-C4-F5 -73°; C2-C3-O6-C7 153°; C3-O6-C7-C8 -69°; O6-C7-C8-C9 118°", "relative_energy_kj_per_mol": 10.5}
{"conformer": "5", "shape": "C1-C2-C3-C4 117°; C2-C3-C4-F5 -64°; C2-C3-O6-C7 71°; C3-O6-C7-C8 -175°; O6-C7-C8-C9 -126°", "relative_energy_kj_per_mol": 11.1}

C=C(/C=C/[C@@H]1C[C@@H]([C@@H](O)[C@@H](O)CC)CCCC[C@@H]1C(C)=O)C(N)=O

{"conformer": "1", "shape": "C1-C2-C3-C4 162°; C3-C4-C5-C6 -111°; C6-C7-C8-O9 -177°; C7-C8-O9-H34 167°; C7-C8-C10-O11 -174°; hydrogen bond O9-H···O11 2.17 Å", "relative_energy_kj_per_mol": 0.0}
{"conformer": "2", "shape": "C1-C2-C3-C4 176°; C3-C4-C5-C6 3°; C6-C7-C8-O9 -52°; C7-C8-O9-H34 -42°; C7-C8-C10-O11 175°; hydrogen bond O11-H···O9 2.15 Å", "relative_energy_kj_per_mol": 5.8}
{"conformer": "3", "shape": "C1-C2-C3-C4 66°; C3-C4-C5-C6 10°; C6-C7-C8-O9 68°; C7-C8-O9-H34 -63°; C7-C8-C10-O11 40°; hydrogen bond N23-H···O21 2.23 Å", "relative_energy_kj_per_mol": 12.6}
{"conformer": "4", "shape": "C1-C2-C3-C4 -180°; C3-C4-C5-C6 -115°; C6-C7-C8-O9 -174°; C7-C8-O9-H34 -161°; C7-C8-C10-O11 -179°", "relative_energy_kj_per_mol": 14.4}
{"conformer": "5", "shape": "C1-C2-C3-C4 -179°; C3-C4-C5-C6 -119°; C6-C7-C8-O9 65°; C7-C8-O9-H34 -165°; C7-C8-C10-O11 58°", "relative_energy_kj_per_mol": 15.3}

C=C(/C=C/[C@@H]1C[C@@H]([C@H](O)[C@H](O)CC)CCCC[C@@H]1C(C)=O)C(N)=O

{"conformer": "1", "shape": "C1-C2-C3-C4 -163°; C3-C4-C5-C6 130°; C6-C7-C8-O9 -60°; C7-C8-O9-H34 -174°; C7-C8-C10-O11 178°; hydrogen bond O9-H···O11 2.15 Å; hydrogen bond N23-H···O9 2.17 Å", "relative_energy_kj_per_mol": 0.0}
{"conformer": "2", "shape": "C1-C2-C3-C4 -167°; C3-C4-C5-C6 136°; C6-C7-C8-O9 -153°; C7-C8-O9-H34 80°; C7-C8-C10-O11 -51°; hydrogen bond O9-H···O24 2.07 Å", "relative_energy_kj_per_mol": 2.4}
{"conformer": "3", "shape": "C1-C2-C3-C4 -49°; C3-C4-C5-C6 -126°; C6-C7-C8-O9 -48°; C7-C8-O9-H34 -70°; C7-C8-C10-O11 47°", "relative_energy_kj_per_mol": 18.5}
{"conformer": "4", "shape": "C1-C2-C3-C4 161°; C3-C4-C5-C6 -9°; C6-C7-C8-O9 179°; C7-C8-O9-H34 -178°; C7-C8-C10-O11 -178°; hydrogen bond O9-H···O11 2.19 Å", "relative_energy_kj_per_mol": 20.2}
{"conformer": "5", "shape": "C1-C2-C3-C4 -55°; C3-C4-C5-C6 -133°; C6-C7-C8-O9 -50°; C7-C8-O9-H34 -56°; C7-C8-C10-O11 -179°; hydrogen bond O11-H···O9 2.13 Å; hydrogen bond N23-H···O21 2.09 Å", "relative_energy_kj_per_mol": 20.4}